# Geometry and vibrations (computed, gas phase, Å, at the energy minimum)

## CCO[C@@](C)(CC(C)(C)CCl)[C@]12CCNC[C@@H]1CC[C@@H](C)C2, C19H36ClNO

Harmonic vibrations (cm^-1): 36, 52, 68, 71, 99, 104, 110, 136, 156, 180, 188, 190, 222, 234, 243, 249, 254, 267, 276, 280, 291, 295, 299, 307, 323, 353, 357, 366, 379, 382, 392, 408, 428, 444, 461, 478, 514, 522, 546, 559, 606, 648, 691, 748, 760, 779, 801, 833, 835, 855, 862, 882, 893, 900, 902, 919, 925, 952, 959, 964, 971, 976, 1006, 1016, 1024, 1028, 1035, 1053, 1080, 1087, 1104, 1112, 1119, 1136, 1145, 1154, 1158, 1166, 1174, 1183, 1187, 1192, 1203, 1210, 1221, 1239, 1256, 1269, 1274, 1282, 1294, 1303, 1318, 1321, 1322, 1341, 1347, 1359, 1366, 1374, 1386, 1388, 1397, 1402, 1403, 1407, 1410, 1414, 1416, 1418, 1428, 1433, 1474, 1478, 1480, 1486, 1488, 1488, 1492, 1494, 1498, 1502, 1504, 1505, 1506, 1507, 1514, 1517, 1524, 1527, 1541, 1552, 2947, 2965, 2982, 2992, 2995, 3012, 3018, 3022, 3028, 3031, 3035, 3039, 3040, 3043, 3047, 3054, 3061, 3071, 3072, 3078, 3084, 3090, 3100, 3105, 3108, 3110, 3111, 3120, 3123, 3136, 3138, 3148, 3158, 3166, 3176, 3551
Zero-point energy: 333.9 kcal/mol
Entropy at 298.15 K (vibrations below 60 cm^-1 counted as 60): 658.9 J/(mol K)
Rotational constants (GHz): 0.367, 0.177, 0.164

58
C19H36ClNO
H -3.077 -1.025 -1.950
H -2.391 -1.514 -3.507
H -1.234 -3.788 2.124
H 4.216 1.707 0.714
O -0.865 -0.159 -0.911
H 4.492 0.867 -1.407
C -0.201 -2.165 1.123
N 3.579 0.727 -1.000
C 0.127 0.759 -0.417
H -2.548 -0.213 0.689
H -0.169 2.759 0.327
H 4.176 -0.039 0.907
H -0.200 1.571 1.593
H 2.012 -2.995 -1.416
C 0.697 1.609 -1.553
H -0.089 -0.270 2.128
H 0.544 -2.064 -1.634
C -2.090 1.899 0.674
C 3.015 -0.547 -1.451
H -1.855 -2.298 -2.013
C -2.742 2.233 -0.664
C -2.167 -1.352 -2.453
H -2.240 3.075 -1.146
H 1.486 2.252 -1.179
C -0.673 -2.888 2.378
H 1.907 1.958 0.859
H 1.381 -1.207 2.175
H -1.776 2.906 2.574
H -2.338 0.485 2.300
H 0.085 -3.930 -0.084
H 2.267 0.781 2.096
H 1.122 1.021 -2.360
H 2.712 -1.508 0.384
H -1.318 -2.248 2.982
C 2.060 -1.111 -0.404
C 1.213 -0.069 0.376
H -2.714 1.380 -1.335
H -1.073 -1.881 0.537
H -0.171 -0.642 -2.814
C 0.671 -3.077 0.267
C 1.303 -2.336 -0.905
C 3.650 0.813 0.453
H -1.388 0.628 -2.763
H -1.853 4.000 1.178
C -2.264 3.095 1.620
H -3.785 2.508 -0.511
H 3.792 -1.306 -1.616
C 2.233 0.932 1.015
H 1.472 -3.485 0.896
C -2.736 0.665 1.299
H -0.095 2.238 -1.960
Cl -3.970 3.477 2.014
C -0.553 1.766 0.580
H 0.178 -3.187 2.995
C -1.080 -0.313 -2.301
H 2.512 -0.404 -2.411
C 0.561 -0.897 1.515
H -3.812 0.808 1.391

## CCO[C@@](C)(CC(F)(F)F)[C@@H]1CCN[C@H](C#N)C1, C12H19F3N2O

Harmonic vibrations (cm^-1): 23, 39, 44, 70, 75, 101, 127, 132, 164, 184, 216, 246, 251, 265, 286, 296, 318, 325, 332, 354, 393, 409, 436, 465, 519, 521, 546, 550, 566, 580, 628, 691, 771, 810, 826, 828, 862, 875, 902, 920, 935, 954, 974, 980, 997, 1053, 1067, 1077, 1107, 1125, 1138, 1143, 1150, 1169, 1179, 1187, 1202, 1229, 1255, 1273, 1286, 1294, 1314, 1316, 1331, 1343, 1363, 1370, 1385, 1393, 1400, 1404, 1412, 1417, 1434, 1480, 1486, 1492, 1495, 1500, 1502, 1505, 1509, 1516, 1536, 2295, 3011, 3027, 3031, 3032, 3042, 3050, 3050, 3056, 3058, 3082, 3094, 3101, 3113, 3130, 3131, 3136, 3136, 3145, 3502
Zero-point energy: 194.2 kcal/mol
Entropy at 298.15 K (vibrations below 60 cm^-1 counted as 60): 575.6 J/(mol K)
Rotational constants (GHz): 0.445, 0.301, 0.240

37
C12H19F3N2O
C -1.852 -0.075 0.623
O 0.776 1.166 0.574
H -1.095 -0.879 -1.203
H 0.593 -1.188 1.314
C 0.201 0.730 -0.662
H -1.286 1.419 -2.073
F 2.226 -0.494 -3.585
F 0.248 0.350 -3.663
H 1.280 2.530 2.735
H -1.467 0.407 1.524
C 0.124 -1.582 0.411
H -1.208 -3.185 -0.122
C 1.415 2.432 0.596
C -0.022 -3.797 1.469
C 2.041 2.592 1.960
C 1.382 0.334 -1.574
H -1.264 2.309 -0.547
N -1.927 -2.370 1.632
C 1.092 -0.345 -2.888
H -3.157 -1.710 0.108
H -1.580 -2.064 2.534
H 0.913 -1.963 -0.237
N 0.622 -4.589 2.013
C -0.679 -0.475 -0.275
C -0.641 1.832 -1.300
H 2.056 -0.322 -1.025
C -0.796 -2.748 0.793
H -0.016 2.595 -1.762
H -3.490 -1.011 1.683
H 2.776 1.809 2.135
H 2.536 3.559 2.035
H 0.689 3.229 0.415
H -2.498 0.642 0.116
H 2.183 2.497 -0.181
F 0.567 -1.571 -2.745
H 1.944 1.231 -1.833
C -2.687 -1.295 1.004

## CCO[C@@](C)(CC(F)(F)F)[C@H]1CCN[C@@H](C#N)C1, C12H19F3N2O

Harmonic vibrations (cm^-1): 39, 51, 62, 70, 86, 100, 130, 139, 154, 184, 206, 236, 253, 265, 286, 294, 315, 334, 341, 361, 389, 405, 442, 471, 499, 518, 540, 556, 561, 588, 619, 699, 783, 803, 830, 837, 852, 872, 897, 921, 937, 963, 974, 987, 996, 1063, 1072, 1095, 1114, 1125, 1140, 1148, 1160, 1179, 1184, 1187, 1193, 1224, 1248, 1270, 1290, 1300, 1308, 1317, 1335, 1338, 1353, 1372, 1392, 1400, 1404, 1405, 1417, 1420, 1438, 1477, 1481, 1493, 1493, 1498, 1501, 1509, 1511, 1520, 1536, 2296, 2945, 2948, 3013, 3023, 3044, 3050, 3058, 3058, 3067, 3081, 3097, 3104, 3127, 3131, 3132, 3135, 3142, 3155, 3535
Zero-point energy: 194.3 kcal/mol
Entropy at 298.15 K (vibrations below 60 cm^-1 counted as 60): 575.0 J/(mol K)
Rotational constants (GHz): 0.552, 0.248, 0.217

37
C12H19F3N2O
H 2.237 -1.197 -1.047
H 2.908 1.136 2.844
H -1.035 -2.236 -2.359
C 0.416 -0.085 0.792
H 2.090 1.278 0.555
H 0.227 -1.003 1.361
C -1.388 2.264 3.180
H -1.619 0.583 1.074
H -3.510 -2.480 -2.422
H -1.821 -0.670 -2.561
H 1.140 -2.394 -0.337
C -1.681 -1.505 -1.869
H 2.561 -0.383 0.913
C -0.610 0.952 1.247
O -1.107 -1.053 -0.654
H -0.486 1.890 0.703
C -0.416 1.259 2.731
C 0.257 0.756 -1.586
F 2.195 0.437 -2.908
C 0.873 0.658 -2.958
H -0.756 1.131 -1.719
H 1.035 -1.978 -2.051
H 1.044 2.056 3.908
N -2.160 3.048 3.534
N 0.934 1.761 2.947
C 1.827 0.391 1.135
C 1.921 0.740 2.613
F 0.347 -0.305 -3.726
H -2.872 -2.969 -0.846
C 0.211 -0.501 -0.682
H -3.656 -1.397 -1.032
H 0.823 1.547 -1.096
H 1.780 -0.177 3.206
H -0.616 0.340 3.304
C -3.013 -2.126 -1.521
F 0.701 1.813 -3.617
C 1.220 -1.580 -1.057

## CCO[C@@](C)(CC(F)(F)F)[C@H]1CCN[C@H](C#N)C1, C12H19F3N2O

Harmonic vibrations (cm^-1): 34, 50, 56, 62, 73, 115, 119, 142, 181, 192, 217, 251, 255, 274, 288, 302, 330, 336, 346, 357, 386, 394, 421, 474, 513, 524, 538, 571, 598, 618, 684, 692, 775, 808, 819, 828, 839, 863, 891, 917, 927, 932, 968, 977, 993, 1049, 1080, 1082, 1106, 1125, 1129, 1139, 1152, 1169, 1186, 1198, 1203, 1220, 1253, 1261, 1289, 1297, 1314, 1318, 1335, 1344, 1349, 1360, 1397, 1399, 1404, 1412, 1415, 1427, 1434, 1474, 1484, 1492, 1493, 1498, 1507, 1510, 1517, 1520, 1541, 2273, 2972, 3000, 3008, 3044, 3049, 3050, 3062, 3068, 3080, 3081, 3096, 3118, 3120, 3130, 3131, 3135, 3146, 3154, 3537
Zero-point energy: 194.5 kcal/mol
Entropy at 298.15 K (vibrations below 60 cm^-1 counted as 60): 572.6 J/(mol K)
Rotational constants (GHz): 0.499, 0.301, 0.231

37
C12H19F3N2O
H 3.086 1.027 -0.859
H -0.833 0.605 -2.180
C -3.134 -0.617 -0.214
H 3.249 0.235 0.708
C -0.737 0.123 -0.074
C 2.783 1.080 0.190
C 3.227 2.386 0.803
F 2.488 -2.800 0.637
H 2.742 3.221 0.301
H -2.696 2.068 -0.274
C -3.508 -0.039 1.104
H -0.966 0.648 0.861
H 2.965 2.422 1.858
H -4.310 0.579 -1.362
C 1.297 -0.870 -1.237
C -2.492 1.505 -1.195
H 0.725 -1.754 -1.509
H 1.226 -0.148 -2.048
H -0.390 1.965 -1.138
C 0.755 -0.246 0.044
H -1.547 -1.772 0.648
H 4.306 2.502 0.705
C 0.979 -1.106 1.319
N -3.336 0.316 -1.309
H 2.336 -1.170 -1.134
H -2.718 2.154 -2.039
F 1.300 -3.153 2.394
H 1.820 -0.694 1.872
H 0.111 -1.025 1.973
C -1.031 1.089 -1.222
C 1.285 -2.575 1.185
N -3.796 0.451 2.111
O 1.371 1.022 0.296
H -3.780 -1.480 -0.375
C -1.675 -1.077 -0.181
F 0.391 -3.249 0.447
H -1.494 -1.624 -1.107

## CCO[C@@](C)(CC)Oc1c(N)nnc(C)c1N, C11H20N4O2

Harmonic vibrations (cm^-1): 38, 55, 59, 91, 127, 143, 146, 152, 171, 185, 218, 234, 242, 261, 285, 297, 300, 329, 356, 359, 375, 399, 417, 434, 489, 506, 532, 550, 565, 589, 610, 638, 643, 692, 702, 760, 800, 802, 806, 830, 862, 899, 970, 974, 992, 1022, 1037, 1059, 1083, 1102, 1105, 1134, 1157, 1176, 1191, 1196, 1216, 1225, 1276, 1297, 1314, 1336, 1358, 1375, 1405, 1406, 1420, 1423, 1437, 1470, 1483, 1488, 1495, 1497, 1498, 1502, 1507, 1511, 1516, 1518, 1537, 1598, 1632, 1649, 1668, 3023, 3036, 3049, 3050, 3053, 3058, 3082, 3086, 3094, 3125, 3129, 3130, 3135, 3143, 3152, 3153, 3522, 3563, 3651, 3676
Zero-point energy: 198.9 kcal/mol
Entropy at 298.15 K (vibrations below 60 cm^-1 counted as 60): 564.9 J/(mol K)
Rotational constants (GHz): 0.816, 0.323, 0.256

37
C11H20N4O2
H -2.142 2.792 1.696
C -0.860 0.552 0.447
C -2.650 -1.052 0.285
H -1.078 -0.810 -1.818
H 5.229 -0.842 0.181
H 4.994 0.853 -0.248
C -2.350 1.805 2.104
H -4.408 -0.674 -0.892
C 2.417 -0.288 -0.013
C -0.355 1.758 -0.311
H 0.578 2.111 0.124
H -0.321 -1.407 -3.221
H -1.099 2.549 -0.262
H -3.248 1.428 1.618
H -1.352 -0.087 2.420
N -0.307 -1.326 -2.217
O 0.128 -0.495 0.518
H 5.491 -0.316 -1.485
N 1.954 -1.110 -2.601
O -1.988 0.092 -0.263
C 3.447 -0.454 -0.963
C -3.702 -1.481 -0.708
H -2.564 1.926 3.165
C 1.130 -0.559 -0.422
H -0.190 1.511 -1.358
N 2.669 0.180 1.264
H -4.248 -2.340 -0.321
C -1.175 0.859 1.908
H 3.594 0.000 1.612
H -0.271 1.284 2.346
N 3.199 -0.853 -2.199
C 0.941 -0.982 -1.747
H -3.246 -1.768 -1.654
H -1.921 -1.845 0.455
C 4.873 -0.172 -0.604
H 1.942 -0.047 1.924
H -3.111 -0.792 1.240

## CCO[C@@](C)(Cl)[C@H]1C[C@@H](S(C)(=O)=O)CC[C@H]1NN, C11H23ClN2O3S

Harmonic vibrations (cm^-1): 34, 39, 50, 62, 85, 94, 109, 136, 158, 182, 193, 203, 216, 229, 253, 267, 274, 284, 299, 308, 320, 327, 338, 350, 393, 398, 429, 447, 488, 507, 537, 564, 625, 665, 677, 768, 784, 790, 821, 832, 852, 888, 895, 921, 957, 968, 972, 982, 987, 1020, 1023, 1064, 1084, 1095, 1103, 1134, 1141, 1150, 1161, 1175, 1180, 1186, 1194, 1234, 1254, 1272, 1291, 1312, 1315, 1318, 1340, 1350, 1352, 1354, 1368, 1372, 1377, 1398, 1401, 1405, 1418, 1434, 1461, 1466, 1492, 1494, 1497, 1501, 1506, 1509, 1511, 1528, 1532, 1676, 3029, 3030, 3033, 3039, 3045, 3048, 3050, 3058, 3063, 3079, 3094, 3107, 3109, 3112, 3130, 3134, 3139, 3166, 3175, 3180, 3461, 3480, 3578
Zero-point energy: 221.2 kcal/mol
Entropy at 298.15 K (vibrations below 60 cm^-1 counted as 60): 612.2 J/(mol K)
Rotational constants (GHz): 0.446, 0.235, 0.175

41
C11H23ClN2O3S
S 1.264 -3.171 -0.390
H -2.030 2.480 -1.616
N 3.129 2.362 -0.966
H -1.323 0.895 -1.973
H -0.271 2.307 -1.749
H 3.906 1.721 -1.084
C -1.085 1.516 0.060
C 1.513 1.334 0.427
C -0.333 -3.903 -0.188
H 0.355 -0.591 -1.255
C 2.554 -0.982 0.464
O 1.457 -2.911 -1.791
H -0.060 0.506 1.566
N 1.878 1.669 -0.949
C -1.185 1.826 -1.420
H -3.506 2.385 0.384
H 2.909 -0.911 -0.568
C 1.156 -1.601 0.457
H -4.246 0.813 2.163
H 2.244 0.301 2.167
H 1.941 0.825 -1.508
H -0.252 -4.891 -0.636
Cl -0.998 3.133 0.934
H -5.474 0.932 0.895
O -2.179 0.814 0.553
H -1.080 -3.314 -0.710
H 0.859 -1.845 1.481
H -3.693 1.104 -0.829
H -4.413 -0.478 0.968
C -3.476 1.306 0.222
C -4.462 0.598 1.119
H -0.556 -3.990 0.872
H 3.507 0.852 1.086
O 2.206 -3.990 0.318
H -0.876 -1.114 -0.115
H 1.493 2.279 0.965
C 0.122 -0.685 -0.193
H 3.119 2.980 -1.765
C 0.127 0.683 0.503
C 2.516 0.398 1.112
H 3.245 -1.640 0.988